# Electron affinities of radicals (computed, isolated molecules, 298.15 K, machine-learned potential, ±1.9 kJ/mol)

radical	anion	electron affinity (kJ/mol)
CC1CCCCC[N]1	CC1CCCCC[N-]1	78.9